## Calculated enthalpies of isomers of C14H21N5OSi (gas phase, 298.15 K, ±0.3 kcal/mol)

| isomer | ΔH relative to the lowest isomer listed (kcal/mol) |
| --- | --- |
| CN[C@H]1[C@H]([Si](C)(C)C)C[C@@H]2O[C@]12C#Cc1cnnnc1N | 0.0 |
| CN[C@H]1[C@H]([Si](C)(C)C)C[C@H]2O[C@]21C#Cc1cnnnc1N | 0.6 |
| CN[C@H]1[C@@H]([Si](C)(C)C)C[C@H]2O[C@]21C#Cc1cnnnc1N | 3.2 |